Proton affinities of CP(CF)c1nc(CCCc2cccc(Br)c2)ccc1S, computed (isolated molecules, 298.15 K, from a machine-learned potential, ±0.03 eV)

ion formed: atom, proton affinity (eV)
- CP(CF)c1[nH+]c(CCCc2cccc(Br)c2)ccc1S: N, 10.236
- C[PH+](CF)c1nc(CCCc2cccc(Br)c2)ccc1S: P, 9.943